Electron affinities of radicals (computed, gas phase, 298.15 K, from a machine-learned potential, ±0.5 kcal/mol):

radical: anion; electron affinity (kcal/mol)
[C]#Cc1nccs1: [C-]#Cc1nccs1; 81.8
C=Cc1csc(C[NH])n1: C=Cc1csc(C[NH-])n1; 33.2
C=Cc1csc(C[O])n1: C=Cc1csc(C[O-])n1; 59.3
C=Cc1csc([NH])n1: C=Cc1csc([NH-])n1; 50.4
C=Cc1csc([N]C(C)=O)n1: C=Cc1csc([N-]C(C)=O)n1; 71.1
[CH2]C(=O)Nc1nc(C=C)cs1: C=Cc1csc(NC([CH2-])=O)n1; 53.4